# Electron affinities of radicals (calculated, isolated molecules, 298.15 K, ±1.8 kJ/mol)

| radical | anion | electron affinity (kJ/mol) |
| --- | --- | --- |
| O=C1[N]CC1CO | O=C1[N-]CC1CO | 296 |
| O=C1NC[C]1CO | O=C1NC[C-]1CO | 194 |
| [O]CC1CNC1=O | O=C1NCC1C[O-] | 218 |